Reaction thermochemistry, calculated (gas phase, 298.15 K, machine-learned potential, ±0.8 kcal/mol)

reaction	type	heat of reaction (kcal/mol)	ΔG (kcal/mol)
CC(=O)c1cc2cc([N+](=O)[O-])cc(F)c2[nH]1 + water, O → CC(=O)c1cc2cccc(F)c2[nH]1 + nitric acid, O[N+](=O)[O-]	reverse of the nitration of the aromatic ring with nitric acid	30.4	28.9
CC(=O)c1[nH]c2c(F)cccc2c1Cl + hydrogen chloride, Cl → CC(=O)c1cc2cccc(F)c2[nH]1 + chlorine, ClCl	reverse of the chlorination of the aromatic ring	26.6	25.6
CC(=O)c1cc2cc(Cl)cc(F)c2[nH]1 + hydrogen chloride, Cl → CC(=O)c1cc2cccc(F)c2[nH]1 + chlorine, ClCl	reverse of the chlorination of the aromatic ring	28.3	27.9
ethane, CC + O=Cc1cc2cccc(F)c2[nH]1 → CC(=O)c1cc2cccc(F)c2[nH]1 + methane, C	reverse of the exchange of groups with methane	-10.1	-9.7
O=C(CCl)c1cc2cccc(F)c2[nH]1 + hydrogen chloride, Cl → CC(=O)c1cc2cccc(F)c2[nH]1 + chlorine, ClCl	reverse of the chlorination of a saturated carbon	23.6	22.6
CC(O)(C#N)c1cc2cccc(F)c2[nH]1 → CC(=O)c1cc2cccc(F)c2[nH]1 + hydrogen cyanide, C#N	reverse of the addition of hydrogen cyanide to the carbonyl group	4.4	-7.3
CC(=NO)c1cc2cccc(F)c2[nH]1 + water, O → CC(=O)c1cc2cccc(F)c2[nH]1 + hydroxylamine, NO	reverse of the oxime formation	10.5	8.9
CC(=O)c1cc2c([N+](=O)[O-])ccc(F)c2[nH]1 + water, O → CC(=O)c1cc2cccc(F)c2[nH]1 + nitric acid, O[N+](=O)[O-]	reverse of the nitration of the aromatic ring with nitric acid	30.4	28.9
CC(C)(F)CCc1cccc(Cl)c1 + hydrogen chloride, Cl → CC(C)(F)CCc1ccccc1 + chlorine, ClCl	reverse of the chlorination of the aromatic ring	29.8	29.1
CC(C)(F)CCc1ccc([N+](=O)[O-])cc1 + water, O → CC(C)(F)CCc1ccccc1 + nitric acid, O[N+](=O)[O-]	reverse of the nitration of the aromatic ring with nitric acid	31.1	29.5
CC(F)(CCl)CCc1ccccc1 + hydrogen chloride, Cl → CC(C)(F)CCc1ccccc1 + chlorine, ClCl	reverse of the chlorination of a saturated carbon	26.8	26.2
CC(C)(F)CCc1ccccc1Cl + hydrogen chloride, Cl → CC(C)(F)CCc1ccccc1 + chlorine, ClCl	reverse of the chlorination of the aromatic ring	30.5	29.5
CC(C)(F)CC(Cl)c1ccccc1 + hydrogen chloride, Cl → CC(C)(F)CCc1ccccc1 + chlorine, ClCl	reverse of the chlorination of a saturated carbon	28.7	27.7
CCC(C)(C)F + toluene, Cc1ccccc1 → CC(C)(F)CCc1ccccc1 + methane, C	reverse of the exchange of groups with methane	-2.9	0.0
CC(C)(F)CCc1cccc([N+](=O)[O-])c1 + water, O → CC(C)(F)CCc1ccccc1 + nitric acid, O[N+](=O)[O-]	reverse of the nitration of the aromatic ring with nitric acid	31.0	29.3
COC(=O)C1CCCC(C#N)C1 + water, O → N#CC1CCCC(C(=O)O)C1 + methanol, CO	reverse of the esterification with methanol	5.1	3.9
CNC(=O)C1CCCC(C#N)C1 + water, O → N#CC1CCCC(C(=O)O)C1 + methylamine, CN	reverse of the condensation of the acid with methylamine	7.2	6.7
N#CC1CCCC(Cl)(C(=O)O)C1 + hydrogen chloride, Cl → N#CC1CCCC(C(=O)O)C1 + chlorine, ClCl	reverse of the chlorination of a saturated carbon	27.7	26.7
CC1CCCC(C#N)C1 + formic acid, O=CO → N#CC1CCCC(C(=O)O)C1 + methane, C	reverse of the exchange of groups with methane	-8.5	-6.6
cyanocyclohexane, N#CC1CCCCC1 + carbon dioxide, O=C=O → N#CC1CCCC(C(=O)O)C1	reverse of the loss of carbon dioxide	5.7	16.3
hydrogen cyanide, C#N + CC1CCCC(C(=O)O)C1 → N#CC1CCCC(C(=O)O)C1 + methane, C	reverse of the exchange of groups with methane	-9.2	-8.8
NC(=O)C1CCCC(C(=O)O)C1 → N#CC1CCCC(C(=O)O)C1 + water, O	reverse of the addition of water to the C≡N bond	17.1	5.9
N#CC1CC(Cl)CC(C(=O)O)C1 + hydrogen chloride, Cl → N#CC1CCCC(C(=O)O)C1 + chlorine, ClCl	reverse of the chlorination of a saturated carbon	29.9	29.2
COC(=O)N1CCC(CCCl)CC1 → C=CC1CCN(C(=O)OC)CC1 + hydrogen chloride, Cl	reverse of the addition of hydrogen chloride to the C=C bond	14.9	3.9
COC(=O)N1CCC(CCO)CC1 → C=CC1CCN(C(=O)OC)CC1 + water, O	reverse of the addition of water to the C=C bond	8.3	-3.0
CCC1CCN(C(=O)OC)CC1 → C=CC1CCN(C(=O)OC)CC1 + hydrogen, [H][H]	reverse of the hydrogenation of the C=C bond	30.0	21.1
C=CC1CCN(C(=O)OC)CC1Cl + hydrogen chloride, Cl → C=CC1CCN(C(=O)OC)CC1 + chlorine, ClCl	reverse of the chlorination of a saturated carbon	30.6	29.6
ethylene, C=C + COC(=O)N1CCC(C)CC1 → C=CC1CCN(C(=O)OC)CC1 + methane, C	reverse of the exchange of groups with methane	-4.6	-4.0
C=CC1CCN(C(=O)OCCl)CC1 + hydrogen chloride, Cl → C=CC1CCN(C(=O)OC)CC1 + chlorine, ClCl	reverse of the chlorination of a saturated carbon	29.1	27.9
COC(=O)N1CCC(CCBr)CC1 → C=CC1CCN(C(=O)OC)CC1 + hydrogen bromide, Br	reverse of the addition of hydrogen bromide to the C=C bond	17.2	6.0
COC(=O)N1CCC(C(C)O)CC1 → C=CC1CCN(C(=O)OC)CC1 + water, O	reverse of the addition of water to the C=C bond	12.0	0.5
CN=C(C)C1CC(F)C(=O)O1 + water, O → CC(=O)C1CC(F)C(=O)O1 + methylamine, CN	reverse of the imine formation with methylamine	2.3	1.5
ethane, CC + O=CC1CC(F)C(=O)O1 → CC(=O)C1CC(F)C(=O)O1 + methane, C	reverse of the exchange of groups with methane	-11.5	-10.3
CC(=O)C1(Cl)CC(F)C(=O)O1 + hydrogen chloride, Cl → CC(=O)C1CC(F)C(=O)O1 + chlorine, ClCl	reverse of the chlorination of a saturated carbon	29.8	29.4
CC(O)C1CC(F)C(=O)O1 → CC(=O)C1CC(F)C(=O)O1 + hydrogen, [H][H]	reverse of the hydrogenation of the C=O bond	18.2	9.1
CC(O)(O)C1CC(F)C(=O)O1 → CC(=O)C1CC(F)C(=O)O1 + water, O	reverse of the hydration of the carbonyl group	9.6	-2.5
CC(=O)C1CC(F)(Cl)C(=O)O1 + hydrogen chloride, Cl → CC(=O)C1CC(F)C(=O)O1 + chlorine, ClCl	reverse of the chlorination of a saturated carbon	28.8	27.9
CC(=NO)C1CC(F)C(=O)O1 + water, O → CC(=O)C1CC(F)C(=O)O1 + hydroxylamine, NO	reverse of the oxime formation	11.8	10.6
CC(O)(C#N)C1CC(F)C(=O)O1 → CC(=O)C1CC(F)C(=O)O1 + hydrogen cyanide, C#N	reverse of the addition of hydrogen cyanide to the carbonyl group	11.6	0.0
COC(O)(Cc1ccc(C)cc1Cl)C(C)C + hydrogen chloride, Cl → COC(O)(Cc1ccc(C)cc1)C(C)C + chlorine, ClCl	reverse of the chlorination of the aromatic ring	29.3	28.4
COC(O)(Cc1ccc(C)c(Cl)c1)C(C)C + hydrogen chloride, Cl → COC(O)(Cc1ccc(C)cc1)C(C)C + chlorine, ClCl	reverse of the chlorination of the aromatic ring	30.5	29.1
COC(Cc1ccc(C)cc1)=C(C)C + water, O → COC(O)(Cc1ccc(C)cc1)C(C)C	reverse of the loss of water	-18.2	-5.5
COC(=Cc1ccc(C)cc1)C(C)C + water, O → COC(O)(Cc1ccc(C)cc1)C(C)C	reverse of the loss of water	-14.3	-2.4
isobutane, CC(C)C + COC(O)Cc1ccc(C)cc1 → COC(O)(Cc1ccc(C)cc1)C(C)C + methane, C	reverse of the exchange of groups with methane	-5.5	-3.1
COC(O)(Cc1ccc(C)cc1)C(C)CCl + hydrogen chloride, Cl → COC(O)(Cc1ccc(C)cc1)C(C)C + chlorine, ClCl	reverse of the chlorination of a saturated carbon	28.5	27.3
Cc1ccc(CC(O)(OCCl)C(C)C)cc1 + hydrogen chloride, Cl → COC(O)(Cc1ccc(C)cc1)C(C)C + chlorine, ClCl	reverse of the chlorination of a saturated carbon	31.1	30.3
COC(O)(Cc1ccc(C)c([N+](=O)[O-])c1)C(C)C + water, O → COC(O)(Cc1ccc(C)cc1)C(C)C + nitric acid, O[N+](=O)[O-]	reverse of the nitration of the aromatic ring with nitric acid	29.0	26.5